**Calculated conformers (isolated molecules, atoms numbered as in the SMILES, hydrogens last, from a machine-learned potential, ±0.1 kcal/mol)**

CNC[Si](C)(C)[C@@H]1CCO[C@@H]2C[C@@H]([Si](C)(C)C)N[C@@H]2C1

conformer	shape	relative energy (kcal/mol)
1	C1-N2-C3-Si4 -177°; N2-C3-Si4-C5 66°; C3-Si4-C7-C8 -47°; C12-C13-Si14-C15 -170°	0.00
2	C1-N2-C3-Si4 -180°; N2-C3-Si4-C5 167°; C3-Si4-C7-C8 -177°; C12-C13-Si14-C15 -51°	0.08
3	C1-N2-C3-Si4 -179°; N2-C3-Si4-C5 173°; C3-Si4-C7-C8 75°; C12-C13-Si14-C15 -49°	0.44
4	C1-N2-C3-Si4 -178°; N2-C3-Si4-C5 -65°; C3-Si4-C7-C8 69°; C12-C13-Si14-C15 -51°	0.63
5	C1-N2-C3-Si4 -179°; N2-C3-Si4-C5 59°; C3-Si4-C7-C8 -51°; C12-C13-Si14-C15 67°	0.80

CNC[Si](C)(C)[C@@H]1CCO[C@@H]2C[C@@H]([Si](C)(C)C)N[C@H]2C1

conformer	shape	relative energy (kcal/mol)
1	C1-N2-C3-Si4 -180°; N2-C3-Si4-C5 -67°; C3-Si4-C7-C8 176°; C12-C13-Si14-C15 -173°	0.00
2	C1-N2-C3-Si4 178°; N2-C3-Si4-C5 -58°; C3-Si4-C7-C8 50°; C12-C13-Si14-C15 -54°	0.01
3	C1-N2-C3-Si4 179°; N2-C3-Si4-C5 -69°; C3-Si4-C7-C8 -66°; C12-C13-Si14-C15 -172°	0.09
4	C1-N2-C3-Si4 179°; N2-C3-Si4-C5 68°; C3-Si4-C7-C8 59°; C12-C13-Si14-C15 -174°	0.18
5	C1-N2-C3-Si4 -179°; N2-C3-Si4-C5 175°; C3-Si4-C7-C8 47°; C12-C13-Si14-C15 -172°	0.23

CNC[Si](C)(C)[C@@H]1CN[C@@](S)(C(C)C)C1

conformer	shape	relative energy (kcal/mol)
1	C1-N2-C3-Si4 178°; N2-C3-Si4-C5 -66°; C3-Si4-C7-C8 48°; N9-C10-S11-H32 -167°; N9-C10-C12-C13 -54°	0.00
2	C1-N2-C3-Si4 178°; N2-C3-Si4-C5 162°; C3-Si4-C7-C8 55°; N9-C10-S11-H32 60°; N9-C10-C12-C13 -58°	0.46
3	C1-N2-C3-Si4 180°; N2-C3-Si4-C5 54°; C3-Si4-C7-C8 63°; N9-C10-S11-H32 -166°; N9-C10-C12-C13 179°	1.44
4	C1-N2-C3-Si4 179°; N2-C3-Si4-C5 52°; C3-Si4-C7-C8 179°; N9-C10-S11-H32 72°; N9-C10-C12-C13 177°	1.70
5	C1-N2-C3-Si4 -179°; N2-C3-Si4-C5 55°; C3-Si4-C7-C8 -61°; N9-C10-S11-H32 64°; N9-C10-C12-C13 -63°	1.93

CNC[Si](C)(C)[C@@H]1CS[C@@H]2N[C@@H](C(N)=O)C[C@]12S

conformer	shape	relative energy (kcal/mol)
1	C1-N2-C3-Si4 -180°; N2-C3-Si4-C5 -69°; C3-Si4-C7-C8 -171°; N11-C12-C13-N14 12°; C12-C13-N14-H37 4°	0.00
2	C1-N2-C3-Si4 -177°; N2-C3-Si4-C5 165°; C3-Si4-C7-C8 178°; N11-C12-C13-N14 -32°; C12-C13-N14-H37 -174°	1.29
3	C1-N2-C3-Si4 -178°; N2-C3-Si4-C5 -51°; C3-Si4-C7-C8 -46°; N11-C12-C13-N14 8°; C12-C13-N14-H37 -7°	1.53
4	C1-N2-C3-Si4 -177°; N2-C3-Si4-C5 -52°; C3-Si4-C7-C8 -157°; N11-C12-C13-N14 4°; C12-C13-N14-H37 -6°	1.79
5	C1-N2-C3-Si4 178°; N2-C3-Si4-C5 -46°; C3-Si4-C7-C8 -54°; N11-C12-C13-N14 -18°; C12-C13-N14-H37 173°	2.18

CNC[Si](C)(C)[C@@H]1CS[C@H]2N[C@@H](C(N)=O)C[C@@]21S

conformer	shape	relative energy (kcal/mol)
1	C1-N2-C3-Si4 -175°; N2-C3-Si4-C5 -162°; C3-Si4-C7-C8 63°; N11-C12-C13-N14 -31°; C12-C13-N14-H37 -175°	0.00
2	C1-N2-C3-Si4 79°; N2-C3-Si4-C5 -171°; C3-Si4-C7-C8 64°; N11-C12-C13-N14 -17°; C12-C13-N14-H37 25°	1.33
3	C1-N2-C3-Si4 -177°; N2-C3-Si4-C5 68°; C3-Si4-C7-C8 -165°; N11-C12-C13-N14 -16°; C12-C13-N14-H37 172°	1.87
4	C1-N2-C3-Si4 176°; N2-C3-Si4-C5 -69°; C3-Si4-C7-C8 -56°; N11-C12-C13-N14 -14°; C12-C13-N14-H37 171°	1.95

CNC[Si](C)(C)C[C@@H]1C[C@@H]1C(=O)OCB(O)O

conformer	shape	relative energy (kcal/mol)
1	C1-N2-C3-Si4 180°; N2-C3-Si4-C5 162°; C3-Si4-C7-C8 44°; Si4-C7-C8-C9 -92°; C9-C10-C11-O12 -17°; hydrogen bond O17-H···O12 1.87 Å	0.00
2	C1-N2-C3-Si4 177°; N2-C3-Si4-C5 -66°; C3-Si4-C7-C8 175°; Si4-C7-C8-C9 -103°; C9-C10-C11-O12 2°; hydrogen bond O17-H···N2 1.95 Å	0.75
3	C1-N2-C3-Si4 -63°; N2-C3-Si4-C5 87°; C3-Si4-C7-C8 67°; Si4-C7-C8-C9 161°; C9-C10-C11-O12 -22°; hydrogen bond O17-H···O12 1.85 Å	2.02
4	C1-N2-C3-Si4 -178°; N2-C3-Si4-C5 -174°; C3-Si4-C7-C8 -176°; Si4-C7-C8-C9 -84°; C9-C10-C11-O12 167°	2.64
5	C1-N2-C3-Si4 -74°; N2-C3-Si4-C5 -37°; C3-Si4-C7-C8 63°; Si4-C7-C8-C9 -85°; C9-C10-C11-O12 -19°	5.84